Calculated reaction energies (isolated molecules, 298.15 K, ±0.7 kcal/mol)

reaction: type, heat of reaction (kcal/mol)
CC(CCF)Cc1ccccc1 + ClCl → CC(Cc1ccccc1)C(Cl)CF + Cl: chlorination of a saturated carbon, -31.1
CC(CCF)Cc1ccccc1 + C → CCCF + CCCc1ccccc1: exchange of groups with methane, 4.0
CC(CCF)Cc1ccccc1 + C → CC(C)Cc1ccccc1 + CCF: exchange of groups with methane, 1.8
CC(CCF)Cc1ccccc1 + ClCl → CC(CCF)Cc1cccc(Cl)c1 + Cl: chlorination of the aromatic ring, -29.7
CC(CCF)Cc1ccccc1 + ClCl → CC(Cl)(CCF)Cc1ccccc1 + Cl: chlorination of a saturated carbon, -32.7
CC(CCF)Cc1ccccc1 + O[N+](=O)[O-] → CC(CCF)Cc1ccccc1[N+](=O)[O-] + O: nitration of the aromatic ring with nitric acid, -28.2
CC(CCF)Cc1ccccc1 + ClCl → CC(CCF)Cc1ccc(Cl)cc1 + Cl: chlorination of the aromatic ring, -29.5
CC(CCF)Cc1ccccc1 + O[N+](=O)[O-] → CC(CCF)Cc1ccc([N+](=O)[O-])cc1 + O: nitration of the aromatic ring with nitric acid, -31.0
O=[N+]([O-])c1ccc(S)nn1 + O[N+](=O)[O-] → O=[N+]([O-])c1cc([N+](=O)[O-])c(S)nn1 + O: nitration of the aromatic ring with nitric acid, -21.7
O=[N+]([O-])c1ccc(S)nn1 + O[N+](=O)[O-] → O=[N+]([O-])c1cc(S)nnc1[N+](=O)[O-] + O: nitration of the aromatic ring with nitric acid, -16.6
O=[N+]([O-])c1ccc(S)nn1 + ClCl → O=[N+]([O-])c1nnc(S)cc1Cl + Cl: chlorination of the aromatic ring, -22.9
O=[N+]([O-])c1ccc(S)nn1 + 3 [H][H] → Nc1ccc(S)nn1 + 2 O: reduction of the nitro group with hydrogen, -119.5
O=[N+]([O-])c1ccc(S)nn1 + ClCl → O=[N+]([O-])c1cc(Cl)c(S)nn1 + Cl: chlorination of the aromatic ring, -27.2
SN1CCOC(Br)C1 + ClCl → SN1CC(Cl)OC(Br)C1 + Cl: chlorination of a saturated carbon, -30.8
SN1CCOC(Br)C1 → SN1C=COCC1 + Br: loss of hydrogen bromide, 12.7
SN1CCOC(Br)C1 + N → NC1CN(S)CCO1 + Br: exchange of bromine for amino, -3.2
SN1CCOC(Br)C1 + ClCl → SN1CCOC(Br)C1Cl + Cl: chlorination of a saturated carbon, -32.6
SN1CCOC(Br)C1 + Cl → SN1CCOC(Cl)C1 + Br: exchange of bromine for chlorine, -0.3